Calculated enthalpies of isomers (gas phase, 298.15 K, ±1 kJ/mol):

C7H11NO:

{"isomer": "CCc1ccc(OC)[nH]1", "enthalpy_above_the_lowest_of_these_kj_per_mol": 45.3}
{"isomer": "CCc1cocc1CN", "enthalpy_above_the_lowest_of_these_kj_per_mol": 54.0}
{"isomer": "CC(C)c1ccc(O)[nH]1", "enthalpy_above_the_lowest_of_these_kj_per_mol": 0.0}
{"isomer": "Cc1cocc1N(C)C", "enthalpy_above_the_lowest_of_these_kj_per_mol": 95.6}
{"isomer": "CC(C)c1cocc1N", "enthalpy_above_the_lowest_of_these_kj_per_mol": 44.4}
{"isomer": "CC(C)c1ccc(N)o1", "enthalpy_above_the_lowest_of_these_kj_per_mol": 18.8}

C8H12O4:

{"isomer": "CC[C@H]1C(=O)OC[C@H]1C(=O)OC", "enthalpy_above_the_lowest_of_these_kj_per_mol": 6.5}
{"isomer": "CC[C@H]1C(=O)OC[C@@H]1C(=O)OC", "enthalpy_above_the_lowest_of_these_kj_per_mol": 0.0}

C3H8OS:

{"isomer": "C[C@H](O)CS", "enthalpy_above_the_lowest_of_these_kj_per_mol": 0.0}
{"isomer": "OCCCS", "enthalpy_above_the_lowest_of_these_kj_per_mol": 24.5}